Reaction enthalpies from bond strengths (computed, isolated molecules, 298.15 K, bond dissociation enthalpies in kcal/mol, machine-learned potential, ±0.5 kcal/mol)

CCc1ccc(C#N)[nH]1 + ammonia (N) → ethylamine (CCN) + N#Cc1ccc[nH]1; broken C-C in CCc1ccc(C#N)[nH]1 110.9, N-H in ammonia (N) 107.2; formed C-N in ethylamine (CCN) 85.1, C-H in N#Cc1ccc[nH]1 120.3; ΔH 218.1 - 205.4 = 12.7 kcal/mol

CCc1ccc(C(C)C)[nH]1 + water (O) → methanol (CO) + CCc1ccc(CC)[nH]1; broken C-C in CCc1ccc(C(C)C)[nH]1 73.9, O-H in water (O) 118.6; formed C-O in methanol (CO) 91.8, C-H in CCc1ccc(CC)[nH]1 84.4; ΔH 192.5 - 176.2 = 16.3 kcal/mol